Relaxed molecules: calculated positions (Å); atoms in the order of the SMILES, hydrogens last

# N[C@H](Cc1ccc(C(F)(F)F)cc1)C(=O)O

atom x y z
N1 -2.241 -0.004 -1.642
C2 -1.594 -1.312 -1.568
C3 -1.096 -1.731 -0.177
C4 -0.192 -0.703 0.448
C5 1.161 -0.639 0.107
C6 1.983 0.337 0.655
C7 1.458 1.260 1.552
C8 2.345 2.287 2.189
F9 3.436 2.534 1.459
F10 2.767 1.892 3.399
F11 1.710 3.453 2.366
C12 0.116 1.207 1.908
C13 -0.700 0.228 1.354
C14 -0.457 -1.381 -2.598
O15 0.367 -2.255 -2.600
O16 -0.487 -0.412 -3.511
H17 -1.824 0.641 -0.979
H18 -3.226 -0.066 -1.431
H19 -2.315 -2.058 -1.908
H20 -1.966 -1.889 0.463
H21 -0.575 -2.680 -0.282
H22 1.567 -1.355 -0.594
H23 3.028 0.381 0.385
H24 -0.288 1.924 2.609
H25 -1.743 0.178 1.643
H26 -1.238 0.158 -3.251

# CS(=O)(=O)COCN

atom x y z
C1 1.168 2.030 0.408
S2 0.642 1.187 -1.051
O3 -0.759 1.445 -1.228
O4 1.569 1.460 -2.111
C5 0.847 -0.544 -0.611
O6 0.064 -0.913 0.475
C7 -1.261 -1.377 0.103
N8 -1.985 -1.797 1.243
H9 2.231 1.863 0.553
H10 0.965 3.083 0.232
H11 0.585 1.662 1.247
H12 1.900 -0.681 -0.366
H13 0.615 -1.090 -1.532
H14 -1.787 -0.568 -0.398
H15 -1.129 -2.215 -0.584
H16 -2.173 -1.027 1.868
H17 -1.493 -2.517 1.752

# CC(=O)N[C@H](O)/C=C\C(=O)[S@@](C)=O

atom x y z
C1 -0.418 -1.734 2.024
C2 0.785 -1.273 1.243
O3 1.814 -1.933 1.171
N4 0.667 -0.072 0.620
C5 1.837 0.469 -0.044
O6 2.916 0.660 0.835
C7 1.504 1.809 -0.631
C8 0.448 2.052 -1.405
C9 -0.508 1.000 -1.839
O10 -0.351 0.224 -2.738
S11 -2.145 1.059 -0.928
C12 -2.487 -0.690 -1.113
O13 -1.844 1.333 0.508
H14 -0.712 -2.717 1.662
H15 -0.130 -1.840 3.068
H16 -1.253 -1.043 1.946
H17 -0.113 0.539 0.852
H18 2.123 -0.240 -0.824
H19 3.143 -0.223 1.152
H20 2.181 2.610 -0.366
H21 0.223 3.055 -1.745
H22 -2.557 -0.909 -2.176
H23 -1.686 -1.263 -0.653
H24 -3.437 -0.872 -0.618

# FCBOc1ccccc1

atom x y z
F1 -2.835 -2.791 -0.530
C2 -1.817 -2.660 -1.466
B3 -0.783 -1.532 -1.128
O4 -0.969 -0.783 -0.025
C5 -0.087 0.212 0.347
C6 1.267 -0.053 0.493
C7 2.118 0.973 0.894
C8 1.615 2.243 1.151
C9 0.253 2.487 1.012
C10 -0.606 1.471 0.613
H11 -1.312 -3.627 -1.555
H12 -2.277 -2.466 -2.441
H13 0.148 -1.339 -1.850
H14 1.645 -1.046 0.300
H15 3.173 0.773 1.008
H16 2.280 3.035 1.462
H17 -0.145 3.471 1.214
H18 -1.668 1.636 0.504

# O=C[C@H](O)C(=O)CCF

atom x y z
O1 -2.306 -0.348 1.261
C2 -2.232 0.205 0.194
C3 -0.978 0.912 -0.313
O4 -1.301 1.713 -1.404
C5 0.081 -0.116 -0.691
O6 0.454 -0.166 -1.842
C7 0.665 -0.989 0.388
C8 2.063 -0.511 0.722
F9 1.990 0.779 1.231
H10 -3.075 0.248 -0.515
H11 -0.570 1.500 0.518
H12 -0.768 1.384 -2.142
H13 0.041 -0.979 1.279
H14 0.730 -2.007 0.002
H15 2.690 -0.481 -0.168
H16 2.519 -1.143 1.481

# CCN(Cl)C(=O)O

atom x y z
C1 -0.498 -1.100 1.212
C2 -1.037 0.024 0.349
N3 0.010 0.896 -0.181
Cl4 0.745 1.913 0.968
C5 0.734 0.477 -1.265
O6 0.383 -0.436 -1.975
O7 1.831 1.219 -1.483
H8 -1.322 -1.698 1.598
H9 0.063 -0.706 2.058
H10 0.152 -1.747 0.627
H11 -1.720 0.664 0.905
H12 -1.559 -0.367 -0.519
H13 2.217 0.864 -2.291

# O=C(CC(=O)OCS)OO

atom x y z
O1 -0.678 -0.772 2.272
C2 0.146 0.006 1.864
C3 -0.103 1.153 0.929
C4 -0.571 0.678 -0.428
O5 -1.412 1.228 -1.086
O6 0.107 -0.411 -0.813
C7 -0.231 -0.905 -2.117
S8 0.485 0.044 -3.460
O9 1.439 -0.053 2.217
O10 1.664 -1.152 3.113
H11 -0.876 1.789 1.349
H12 0.809 1.732 0.791
H13 -1.311 -0.945 -2.216
H14 0.198 -1.899 -2.160
H15 -0.421 1.026 -3.426
H16 0.757 -1.519 3.170

# C=CC/C=C/C=C\C1CCC1

atom x y z
C1 3.316 4.365 -0.342
C2 2.245 3.586 -0.205
C3 2.203 2.344 0.640
C4 1.962 1.119 -0.190
C5 0.892 0.319 -0.070
C6 0.685 -0.855 -0.899
C7 -0.354 -1.704 -0.831
C8 -1.516 -1.638 0.090
C9 -1.856 -2.891 0.940
C10 -3.352 -2.582 0.722
C11 -2.941 -1.753 -0.514
H12 3.299 5.239 -0.975
H13 4.237 4.145 0.182
H14 1.336 3.825 -0.747
H15 1.412 2.429 1.387
H16 3.152 2.253 1.174
H17 2.707 0.894 -0.948
H18 0.152 0.556 0.685
H19 1.455 -1.051 -1.636
H20 -0.363 -2.545 -1.520
H21 -1.470 -0.764 0.739
H22 -1.561 -3.796 0.410
H23 -1.471 -2.931 1.957
H24 -4.031 -3.418 0.575
H25 -3.741 -1.941 1.512
H26 -2.920 -2.372 -1.411
H27 -3.477 -0.830 -0.728